A relaxed molecule, calculated positions (Å). Atoms in no particular order

atom x y z
C1 1.49 -0.09 2.35
H2 2.14 1.05 -3.23
H3 0.44 -2.48 1.23
O4 -0.44 1.39 -0.21
C5 0.08 -0.64 2.27
H6 -3.54 -0.29 -2.09
H7 2.52 0.42 -1.62
C8 -0.11 -1.56 1.08
F9 2.41 -1.13 2.33
H10 -0.10 -1.26 3.15
H11 -2.36 0.76 -2.91
C12 1.79 0.97 -2.21
H13 -2.88 1.13 -1.24
C14 -2.67 0.34 -1.95
O15 0.40 -1.03 -0.16
H16 -1.17 -1.78 0.96
H17 -0.74 0.96 1.54
H18 1.70 0.57 1.51
O19 -0.84 0.42 2.34
O20 0.56 0.24 -2.25
P21 -0.30 0.13 -0.95
H22 1.62 0.46 3.28
H23 1.63 1.95 -1.78
O24 -1.64 -0.52 -1.44

Bonds of each atom but hydrogen, with their lengths:
C1: C5 1.52, F9 1.39, H18 1.09, H22 1.09
O4: P21 1.47
C5: C1 1.52, C8 1.52, H10 1.09, O19 1.41
C8: H3 1.08, C5 1.52, O15 1.44, H16 1.09
F9: C1 1.39
C12: H2 1.08, H7 1.09, O20 1.43, H23 1.08
C14: H6 1.08, H11 1.09, H13 1.08, O24 1.44
O15: C8 1.44, P21 1.57
O19: C5 1.41, H17 0.97
O20: C12 1.43, P21 1.56
P21: O4 1.47, O15 1.57, O20 1.56, O24 1.57
O24: C14 1.44, P21 1.57

Double bond: O4=P21

C5 [C@H]: H10, O19, C1 anticlockwise seen from C8

SMILES: COP(=O)(OC)OC[C@H](O)CF

Atoms in the order of the SMILES: C14, O24, P21, O4, O20, C12, O15, C8, C5, O19, C1, F9